## Computed isomers (gas phase, 298.15 K)

### C10H12OS2 (±0.6 kcal/mol)

isomer	ΔH relative to the lowest isomer listed (kcal/mol)
C=C[C@H](OC/C=C\S)c1cccs1	34.0
COc1ccc([C@H]2CSCS2)cc1	0.0

### C9H17N (±0.5 kcal/mol)

isomer	ΔH relative to the lowest isomer listed (kcal/mol)
C[C@H]1CN[C@H]2CCCC[C@H]12	0.0
C[C@H]1CCC[C@@H](C2CC2)N1	17.4
NC[C@H](CC1CC1)C1CC1	44.3
C=CC/N=C/CC(C)(C)C	24.6
CC(C)[C@H]1C[C@@H]2CC[C@@H]2N1	18.6
C=C(C)[C@H]1CC[C@H](CN)C1	13.9

### C13H12O2 (±0.2 kcal/mol)

isomer	ΔH relative to the lowest isomer listed (kcal/mol)
C#C/C=C\OCC(=C)Oc1ccccc1	0.8
C#C/C=C/OCC(=C)Oc1ccccc1	0.0

### C8H13BN3O4P (±0.3 kcal/mol)

isomer	ΔH relative to the lowest isomer listed (kcal/mol)
CP(C)c1cncc(N(O)/C=N/OB(O)O)c1	1.9
CP(C)c1cncc(N(O)/C=N\OB(O)O)c1	0.0